**Calculated vibrations of C=C[C@@H]1C[C@@H](S(N)(=O)=O)C[C@]2(C(=O)O)C[C@@](C=O)(OC(F)(F)F)[C@@H]12, C13H16F3NO6S (isolated molecules, harmonic)**

Frequencies (harmonic, cm-1): 33, 44, 49, 55, 60, 64, 69, 74, 84, 115, 147, 153, 160, 180, 206, 217, 230, 238, 272, 292, 304, 311, 333, 354, 371, 388, 394, 414, 455, 474, 492, 516, 524, 544, 576, 580, 603, 627, 633, 641, 658, 689, 700, 716, 770, 784, 787, 825, 840, 864, 891, 915, 927, 947, 953, 962, 989, 1016, 1027, 1033, 1059, 1089, 1094, 1104, 1112, 1137, 1158, 1180, 1188, 1198, 1205, 1211, 1224, 1253, 1254, 1262, 1268, 1286, 1306, 1310, 1312, 1325, 1327, 1340, 1360, 1372, 1393, 1403, 1408, 1435, 1467, 1485, 1497, 1505, 1593, 1692, 1781, 1813, 2974, 3015, 3063, 3067, 3072, 3093, 3104, 3119, 3124, 3132, 3146, 3175, 3238, 3536, 3648, 3770
Zero-point energy: 785.0 kJ/mol
Entropy at 298.15 K (vibrations below 60 cm^-1 counted as 60): 677.4 J/(mol K)
Rotational constants (GHz): 0.401, 0.146, 0.132